Bond lengths and angles, computed (isolated molecules, atoms numbered as in the SMILES, hydrogens last)

CNc1cnc(CCCNC(C)C)nc1O

bond: length (Å)
C1-N2: 1.447
N2-C3: 1.380
C3:C4: 1.383
C4:N5: 1.348
N5:C6: 1.323
C6-C7: 1.498
C7-C8: 1.534
C8-C9: 1.522
C9-N10: 1.457
N10-C11: 1.467
C11-C12: 1.521
C11-C13: 1.529
C6:N14: 1.350
N14:C15: 1.308
C15-O16: 1.348
C15:C3: 1.408

angle: value (degrees)
C1-N2-C3: 118.9
N2-C3-C4: 125.6
N2-C3-C15: 120.2
C4-C3-C15: 114.2
C3-C4-N5: 123.0
C4-N5-C6: 117.3
N5-C6-C7: 118.3
N5-C6-N14: 124.6
C7-C6-N14: 117.0
C6-C7-C8: 111.6
C7-C8-C9: 113.3
C8-C9-N10: 110.9
C9-N10-C11: 115.3
N10-C11-C12: 110.9

CNc1cnc(F)nc1N(C)C

bond: length (Å)
C1-N2: 1.450
N2-C3: 1.393
C3:C4: 1.383
C4:N5: 1.348
N5:C6: 1.303
C6-F7: 1.328
C6:N8: 1.322
N8:C9: 1.327
C9-N10: 1.391
N10-C11: 1.456
N10-C12: 1.464
C9:C3: 1.419

angle: value (degrees)
C1-N2-C3: 117.8
N2-C3-C4: 124.0
N2-C3-C9: 120.4
C4-C3-C9: 115.7
C3-C4-N5: 123.2
C4-N5-C6: 114.4
N5-C6-F7: 116.1
N5-C6-N8: 129.4
F7-C6-N8: 114.5
C6-N8-C9: 116.2
N8-C9-N10: 118.7
N8-C9-C3: 121.1
N10-C9-C3: 120.1
C9-N10-C11: 115.0